# Computed effects of one substituent (gas phase, 298.15 K, from a machine-learned potential, ±0.6 kcal/mol)

## Bond dissociation enthalpy

substituent	molecule	product	bond dissociation enthalpy (kcal/mol)
vinyl	C=CCC(N)CC1CC1	[CH2]C=C + N[CH]CC1CC1	68.3
phenyl	NC(Cc1ccccc1)CC1CC1	N[CH]CC1CC1 + [CH2]c1ccccc1	71.6
ethynyl	C#CCC(N)CC1CC1	C#C[CH2] + N[CH]CC1CC1	72.7
dimethylamino	CN(C)CC(N)CC1CC1	[CH2]N(C)C + N[CH]CC1CC1	74.8
methylthio	CSCC(N)CC1CC1	[CH2]SC + N[CH]CC1CC1	76.1
acetyl	CC(=O)CC(N)CC1CC1	[CH2]C(C)=O + N[CH]CC1CC1	78.8
methoxycarbonyl	COC(=O)CC(N)CC1CC1	[CH2]C(=O)OC + N[CH]CC1CC1	80.0
methyl	CCC(N)CC1CC1	[CH2]C + N[CH]CC1CC1	81.5
isopropyl	CC(C)CC(N)CC1CC1	[CH2]C(C)C + N[CH]CC1CC1	82.3
acetoxy	CC(=O)OCC(N)CC1CC1	[CH2]OC(C)=O + N[CH]CC1CC1	82.9
hydroxymethyl	NC(CCO)CC1CC1	N[CH]CC1CC1 + [CH2]CO	85.3
methylsulfonyl	CS(=O)(=O)CC(N)CC1CC1	[CH2]S(C)(=O)=O + N[CH]CC1CC1	86.4

## Proton affinity

substituent	molecule	product	proton affinity (kcal/mol)
cyano	N#CN(C(=O)O)C1CO1	N#CN(C(O)=[OH+])C1CO1	186.1
H	O=C(O)NC1CO1	OC(=[OH+])NC1CO1	202.9
methoxy	CON(C(=O)O)C1CO1	CON(C(O)=[OH+])C1CO1	203.2
4-cyanophenyl	N#Cc1ccc(N(C(=O)O)C2CO2)cc1	N#Cc1ccc(N(C(O)=[OH+])C2CO2)cc1	204.1
acetoxy	CC(=O)ON(C(=O)O)C1CO1	CC(=O)ON(C(O)=[OH+])C1CO1	205.1
2-thienyl	O=C(O)N(c1cccs1)C1CO1	OC(=[OH+])N(c1cccs1)C1CO1	205.5
4-fluorophenyl	O=C(O)N(c1ccc(F)cc1)C1CO1	OC(=[OH+])N(c1ccc(F)cc1)C1CO1	207.7